## Vibrations (calculated, isolated molecules, harmonic)

### NC[C@H]1C[C@](NN)(N(CO)C(=O)N[C@]2(F)CC[C@@H](F)[C@H]2O)[C@@H]1Br, C12H22BrF2N5O3

Frequencies (harmonic, cm-1): 14, 23, 28, 43, 62, 80, 89, 103, 110, 116, 132, 135, 142, 145, 191, 197, 218, 222, 247, 250, 254, 277, 296, 324, 351, 358, 370, 403, 414, 431, 450, 456, 474, 488, 544, 574, 602, 631, 675, 686, 702, 718, 741, 762, 784, 786, 802, 831, 844, 868, 878, 898, 921, 924, 961, 968, 985, 1000, 1021, 1024, 1044, 1054, 1067, 1070, 1086, 1103, 1126, 1132, 1155, 1161, 1175, 1183, 1188, 1204, 1226, 1228, 1231, 1234, 1259, 1265, 1286, 1291, 1301, 1309, 1320, 1324, 1329, 1339, 1353, 1372, 1380, 1392, 1394, 1413, 1442, 1449, 1462, 1470, 1473, 1478, 1494, 1519, 1532, 1557, 1663, 1668, 1765, 2956, 3064, 3066, 3073, 3077, 3079, 3103, 3108, 3111, 3123, 3129, 3145, 3164, 3185, 3458, 3500, 3509, 3522, 3558, 3590, 3702, 3806
Zero-point energy: 975.1 kJ/mol
Entropy at 298.15 K (vibrations below 60 cm^-1 counted as 60): 688.7 J/(mol K)
Rotational constants (GHz): 0.358, 0.115, 0.108

### NC[C@H]1C[C@](NN)(N(CO)C(=O)N[C@]2(F)CC[C@@H](F)[C@@H]2O)[C@H]1Br, C12H22BrF2N5O3

Frequencies (harmonic, cm-1): 14, 33, 42, 50, 71, 78, 97, 114, 119, 125, 136, 150, 160, 182, 200, 217, 232, 249, 265, 277, 287, 295, 319, 326, 360, 380, 384, 400, 403, 426, 455, 478, 500, 529, 552, 587, 596, 608, 631, 645, 678, 689, 724, 744, 769, 790, 813, 844, 865, 883, 893, 904, 928, 948, 954, 989, 995, 1027, 1032, 1037, 1072, 1076, 1082, 1085, 1089, 1118, 1126, 1134, 1137, 1169, 1177, 1185, 1200, 1206, 1213, 1227, 1229, 1247, 1253, 1270, 1278, 1287, 1308, 1317, 1318, 1320, 1331, 1336, 1347, 1368, 1382, 1388, 1402, 1408, 1439, 1448, 1481, 1485, 1486, 1506, 1507, 1519, 1560, 1590, 1662, 1667, 1734, 3005, 3045, 3046, 3056, 3061, 3076, 3078, 3081, 3095, 3118, 3134, 3140, 3147, 3186, 3463, 3477, 3489, 3501, 3582, 3588, 3637, 3748
Zero-point energy: 977.4 kJ/mol
Entropy at 298.15 K (vibrations below 60 cm^-1 counted as 60): 674.5 J/(mol K)
Rotational constants (GHz): 0.393, 0.109, 0.102

### NC[C@H]1C[C@](NN)(N(CO)C(=O)N[C@]2(F)CC[C@@H](F)[C@@H]2O)[C@@H]1Br, C12H22BrF2N5O3

Frequencies (harmonic, cm-1): 15, 25, 39, 43, 62, 72, 84, 102, 109, 114, 132, 152, 161, 182, 195, 216, 226, 238, 258, 276, 285, 296, 318, 339, 350, 363, 368, 381, 407, 419, 436, 454, 463, 483, 499, 565, 582, 598, 605, 628, 670, 705, 726, 760, 788, 797, 825, 844, 855, 876, 892, 901, 909, 951, 962, 973, 993, 1003, 1006, 1020, 1032, 1062, 1074, 1087, 1114, 1121, 1126, 1128, 1136, 1144, 1161, 1177, 1185, 1206, 1214, 1220, 1234, 1240, 1245, 1268, 1286, 1295, 1306, 1313, 1316, 1330, 1335, 1342, 1352, 1356, 1384, 1385, 1398, 1400, 1406, 1438, 1461, 1479, 1484, 1502, 1506, 1518, 1536, 1588, 1665, 1673, 1712, 3046, 3061, 3074, 3082, 3083, 3086, 3097, 3102, 3118, 3121, 3134, 3138, 3142, 3145, 3462, 3484, 3500, 3577, 3582, 3586, 3743, 3787
Zero-point energy: 975.4 kJ/mol
Entropy at 298.15 K (vibrations below 60 cm^-1 counted as 60): 683.3 J/(mol K)
Rotational constants (GHz): 0.390, 0.127, 0.119

### C=CC[C@H](C=C)N/C=C/c1ccc(OC)cc1, C15H19NO

Frequencies (harmonic, cm-1): 25, 30, 39, 63, 67, 85, 94, 121, 150, 194, 213, 229, 264, 270, 318, 334, 373, 390, 414, 423, 425, 445, 482, 525, 530, 567, 632, 648, 664, 706, 728, 795, 809, 826, 848, 856, 890, 940, 944, 952, 956, 963, 967, 972, 1023, 1024, 1028, 1042, 1068, 1086, 1112, 1128, 1183, 1194, 1196, 1203, 1214, 1256, 1262, 1281, 1298, 1311, 1316, 1325, 1334, 1342, 1349, 1369, 1374, 1451, 1457, 1466, 1479, 1494, 1506, 1510, 1518, 1554, 1621, 1662, 1693, 1697, 1703, 2986, 3018, 3038, 3085, 3101, 3136, 3139, 3149, 3153, 3155, 3165, 3170, 3172, 3182, 3203, 3218, 3234, 3239, 3596
Zero-point energy: 804.1 kJ/mol
Entropy at 298.15 K (vibrations below 60 cm^-1 counted as 60): 567.7 J/(mol K)
Rotational constants (GHz): 1.071, 0.163, 0.151

### C=CC[C@H](C=C)N/C=C\c1ccc(OC)cc1, C15H19NO

Frequencies (harmonic, cm-1): 20, 26, 45, 61, 71, 94, 109, 124, 147, 165, 230, 252, 261, 289, 310, 325, 368, 380, 421, 427, 462, 491, 525, 556, 572, 628, 645, 673, 691, 718, 731, 746, 787, 830, 837, 839, 863, 941, 947, 952, 958, 965, 972, 982, 1020, 1029, 1031, 1041, 1079, 1084, 1126, 1131, 1148, 1183, 1191, 1199, 1213, 1223, 1239, 1272, 1285, 1316, 1318, 1325, 1337, 1346, 1349, 1369, 1432, 1441, 1454, 1460, 1479, 1490, 1500, 1506, 1518, 1556, 1618, 1661, 1686, 1693, 1700, 3016, 3019, 3030, 3086, 3090, 3142, 3145, 3154, 3156, 3160, 3170, 3176, 3182, 3190, 3204, 3217, 3236, 3240, 3537
Zero-point energy: 805.3 kJ/mol
Entropy at 298.15 K (vibrations below 60 cm^-1 counted as 60): 562.7 J/(mol K)
Rotational constants (GHz): 0.868, 0.188, 0.171

### FC(F)(F)c1ccc(C/N=C\c2cccs2)cc1, C13H10F3NS

Frequencies (harmonic, cm-1): 6, 19, 28, 37, 76, 109, 157, 179, 212, 231, 295, 306, 371, 394, 407, 419, 463, 480, 500, 538, 581, 585, 600, 642, 663, 666, 720, 723, 737, 764, 778, 825, 840, 850, 860, 880, 924, 960, 974, 995, 1014, 1036, 1040, 1074, 1091, 1099, 1130, 1174, 1200, 1205, 1217, 1222, 1255, 1267, 1314, 1340, 1359, 1367, 1369, 1432, 1447, 1461, 1514, 1548, 1558, 1629, 1668, 1678, 3006, 3062, 3095, 3174, 3202, 3209, 3211, 3216, 3230, 3253
Zero-point energy: 533.3 kJ/mol
Entropy at 298.15 K (vibrations below 60 cm^-1 counted as 60): 526.9 J/(mol K)
Rotational constants (GHz): 0.755, 0.187, 0.172